Conformers, computed (gas phase, atoms numbered as in the SMILES, hydrogens last, machine-learned potential, ±0.4 kJ/mol)

C[C@@H](N1CCCC1)[C@@]12CCCCC[C@H]1CCCC2

conformer,shape,ΔE (kJ/mol)
1,C1-C2-N3-C4 -88°; C1-C2-C8-C9 -73°; C2 on C8 axial; C9 on C8 equatorial; C13 on C14 equatorial,0.00
2,C1-C2-N3-C4 5°; C1-C2-C8-C9 59°; C2 on C8 axial; C9 on C8 equatorial; C13 on C14 equatorial,11.99
3,C1-C2-N3-C4 40°; C1-C2-C8-C9 155°; C2 on C8 axial; C9 on C8 equatorial; C13 on C14 equatorial,15.99
4,C1-C2-N3-C4 48°; C1-C2-C8-C9 -32°; C2 on C8 axial; C9 on C8 equatorial; C13 on C14 equatorial,16.90

C[C@@H](N1CCCC1)[C@]12CCCCC[C@H]1CCCC2

conformer,shape,ΔE (kJ/mol)
1,C1-C2-N3-C4 33°; C1-C2-C8-C9 -71°; C2 on C8 axial; C9 on C8 equatorial; C13 on C14 axial,0.00
2,C1-C2-N3-C4 36°; C1-C2-C8-C9 161°; C2 on C8 axial; C9 on C8 equatorial; C13 on C14 axial,14.26
3,C1-C2-N3-C4 34°; C1-C2-C8-C9 -69°; C2 on C8 axial; C9 on C8 equatorial; C13 on C14 axial,19.63
4,C1-C2-N3-C4 -95°; C1-C2-C8-C9 48°; C2 on C8 axial; C9 on C8 equatorial; C13 on C14 axial,21.58
5,C1-C2-N3-C4 33°; C1-C2-C8-C9 164°; C2 on C8 axial; C9 on C8 equatorial; C13 on C14 axial,26.84

COCCNc1cc(NN)c(Cl)c(C(C)=O)n1

conformer,shape,ΔE (kJ/mol)
1,C1-O2-C3-C4 176°; O2-C3-C4-N5 -61°; C3-C4-N5-C6 -74°; C4-N5-C6-C7 164°; C7-C8-N9-N10 17°,0.00
2,C1-O2-C3-C4 -176°; O2-C3-C4-N5 61°; C3-C4-N5-C6 73°; C4-N5-C6-C7 -164°; C7-C8-N9-N10 16°,0.14
3,C1-O2-C3-C4 179°; O2-C3-C4-N5 -58°; C3-C4-N5-C6 -177°; C4-N5-C6-C7 -164°; C7-C8-N9-N10 17°,0.28
4,C1-O2-C3-C4 -176°; O2-C3-C4-N5 62°; C3-C4-N5-C6 74°; C4-N5-C6-C7 -165°; C7-C8-N9-N10 17°,0.76
5,C1-O2-C3-C4 -72°; O2-C3-C4-N5 -54°; C3-C4-N5-C6 176°; C4-N5-C6-C7 -166°; C7-C8-N9-N10 17°,5.42

O=C(/C=C/[C@@H](O)F)B(O)O

conformer,shape,ΔE (kJ/mol)
1,O1-C2-C3-C4 179°; C3-C4-C5-O6 12°; C4-C5-O6-H14 -171°; O1-C2-B8-O9 -1°; C2-B8-O9-H15 0°; hydrogen bond O9-H···O1 2.16 Å,0.00
2,O1-C2-C3-C4 -180°; C3-C4-C5-O6 128°; C4-C5-O6-H14 -173°; O1-C2-B8-O9 -180°; C2-B8-O9-H15 180°; hydrogen bond O10-H···O1 2.17 Å,0.18
3,O1-C2-C3-C4 2°; C3-C4-C5-O6 117°; C4-C5-O6-H14 48°; O1-C2-B8-O9 179°; C2-B8-O9-H15 -180°; hydrogen bond O10-H···O1 2.29 Å,5.03
4,O1-C2-C3-C4 -153°; C3-C4-C5-O6 121°; C4-C5-O6-H14 57°; O1-C2-B8-O9 -158°; C2-B8-O9-H15 3°,21.07

O=C(/C=C\[C@@H](O)F)B(O)O

conformer,shape,ΔE (kJ/mol)
1,O1-C2-C3-C4 -14°; C3-C4-C5-O6 105°; C4-C5-O6-H14 -168°; O1-C2-B8-O9 -178°; C2-B8-O9-H15 180°; hydrogen bond O10-H···O1 2.27 Å,0.00
2,O1-C2-C3-C4 -145°; C3-C4-C5-O6 33°; C4-C5-O6-H14 -172°; O1-C2-B8-O9 -157°; C2-B8-O9-H15 172°; hydrogen bond O10-H···O1 2.29 Å,1.59
3,O1-C2-C3-C4 -13°; C3-C4-C5-O6 105°; C4-C5-O6-H14 46°; O1-C2-B8-O9 -179°; C2-B8-O9-H15 180°; hydrogen bond O10-H···O1 2.27 Å,2.95
4,O1-C2-C3-C4 -17°; C3-C4-C5-O6 106°; C4-C5-O6-H14 -166°; O1-C2-B8-O9 7°; C2-B8-O9-H15 -180°,30.77

CC(=O)Oc1cccc(CCN(C)C)c1

conformer,shape,ΔE (kJ/mol)
1,C1-C2-O4-C5 -180°; C2-O4-C5-C6 -123°; C8-C9-C10-C11 93°; C9-C10-C11-N12 -174°; C10-C11-N12-C13 -68°,0.00
2,C1-C2-O4-C5 180°; C2-O4-C5-C6 120°; C8-C9-C10-C11 93°; C9-C10-C11-N12 -174°; C10-C11-N12-C13 -68°,0.68
3,C1-C2-O4-C5 -180°; C2-O4-C5-C6 123°; C8-C9-C10-C11 97°; C9-C10-C11-N12 -173°; C10-C11-N12-C13 -67°,0.90
4,C1-C2-O4-C5 180°; C2-O4-C5-C6 66°; C8-C9-C10-C11 86°; C9-C10-C11-N12 174°; C10-C11-N12-C13 68°,0.97
5,C1-C2-O4-C5 -179°; C2-O4-C5-C6 -123°; C8-C9-C10-C11 77°; C9-C10-C11-N12 -69°; C10-C11-N12-C13 -75°,2.12